# Bonds broken and formed (calculated, isolated molecules, 298.15 K, bond dissociation enthalpies in kJ/mol, from a machine-learned potential, ±2 kJ/mol)

FCOc1ccn[nH]1 + water (O) -> Oc1ccn[nH]1 + OCF; broken C-O in FCOc1ccn[nH]1 429.7, O-H in water (O) 496.4; formed C-O in Oc1ccn[nH]1 483.8, O-H in OCF 435.8; ΔH 926.1 - 919.6 = 6.5 kJ/mol